# Calculated electron affinities of radicals (gas phase, 298.15 K, ±0.02 eV)

radical	anion	electron affinity (eV)
COC(=O)c1ccc(C([O])=O)s1	COC(=O)c1ccc(C(=O)[O-])s1	4.030
COC(=O)c1ccc(C[NH])s1	COC(=O)c1ccc(C[NH-])s1	1.387